Relaxed molecules: calculated positions (Å); atoms in the order of the SMILES, hydrogens last

{"atoms": ["C", "N", "C", "C", "C", "C", "C", "C", "C", "H", "H", "H", "H", "H", "H", "H", "H", "H", "H", "H", "H", "H", "H", "H", "H", "H"],
 "positions": [[2.322, -1.067, 0.37], [1.466, 0.011, -0.087], [2.266, 1.055, -0.699], [0.681, 0.57, 1.005], [-0.347, -0.398, 1.576], [-1.311, -0.961, 0.535], [-2.155, 0.095, -0.13], [-1.643, 0.793, -1.358], [-2.775, -0.192, -1.467], [2.927, -1.425, -0.462], [3.002, -0.744, 1.177], [1.727, -1.899, 0.736], [2.968, 1.517, 0.014], [1.614, 1.835, -1.089], [2.842, 0.641, -1.526], [0.162, 1.448, 0.614], [1.342, 0.919, 1.816], [-0.912, 0.138, 2.343], [0.156, -1.218, 2.091], [-0.745, -1.491, -0.234], [-1.963, -1.693, 1.017], [-2.752, 0.698, 0.545], [-0.672, 0.485, -1.716], [-1.875, 1.84, -1.488], [-3.764, 0.193, -1.666], [-2.562, -1.152, -1.914]]}

Bonds of each atom but hydrogen, with their lengths:
C1: N2 1.450, H10 1.089, H11 1.104, H12 1.086
N2: C1 1.450, C3 1.451, C4 1.456
C3: N2 1.451, H13 1.102, H14 1.089, H15 1.090
C4: N2 1.456, C5 1.523, H16 1.092, H17 1.103
C5: C4 1.523, C6 1.526, H18 1.093, H19 1.091
C6: C5 1.526, C7 1.507, H20 1.092, H21 1.092
C7: C6 1.507, C8 1.502, C9 1.501, H22 1.084
C8: C7 1.502, C9 1.505, H23 1.080, H24 1.080
C9: C7 1.501, C8 1.505, H25 1.080, H26 1.080

SMILES: CN(C)CCCC1CC1


{"atoms": ["O", "C", "C", "C", "O", "O", "N", "C", "C", "Cl", "H", "H", "H", "H", "H", "H", "H", "H"],
 "positions": [[0.201, -1.617, 1.318], [-0.068, -0.626, 0.699], [-0.934, 0.495, 1.197], [-1.475, 0.175, 2.581], [-0.448, 0.056, 3.544], [0.479, -0.526, -0.554], [0.109, 0.651, -1.246], [0.675, 0.653, -2.388], [1.58, -0.423, -2.896], [2.148, -0.039, -4.534], [-1.74, 0.668, 0.484], [-0.34, 1.409, 1.217], [-2.078, -0.736, 2.54], [-2.114, 0.99, 2.909], [0.042, -0.739, 3.318], [0.455, 1.513, -3.007], [2.448, -0.529, -2.251], [1.061, -1.377, -2.929]]}

Bonds of each atom but hydrogen, with their lengths:
O1: C2 1.199
C2: O1 1.199, C3 1.502, O6 1.371
C3: C2 1.502, C4 1.520, H11 1.090, H12 1.090
C4: C3 1.520, O5 1.413, H13 1.093, H14 1.086
O5: C4 1.413, H15 0.961
O6: C2 1.371, N7 1.415
N7: O6 1.415, C8 1.275
C8: N7 1.275, C9 1.495, H16 1.082
C9: C8 1.495, Cl10 1.776, H17 1.087, H18 1.087
Cl10: C9 1.776

Double bonds: O1=C2, N7=C8

SMILES: O=C(CCO)O/N=C\CCl


{"atoms": ["O", "C", "O", "C", "C", "C", "C", "C", "C", "C", "C", "C", "C", "C", "C", "C", "H", "H", "H", "H", "H", "H", "H", "H", "H", "H", "H", "H", "H", "H", "H", "H"],
 "positions": [[-1.545, -2.741, 0.383], [-0.998, -2.388, 1.396], [-0.727, -3.245, 2.404], [-0.575, -0.982, 1.732], [-1.649, -0.335, 2.617], [-1.175, 1.028, 3.102], [-0.584, 1.832, 1.981], [-0.241, 1.305, 0.805], [-0.341, -0.158, 0.471], [0.918, -0.639, -0.27], [1.079, 0.003, -1.621], [2.056, 0.967, -1.856], [2.174, 1.576, -3.103], [1.31, 1.224, -4.133], [0.332, 0.258, -3.91], [0.219, -0.347, -2.665], [-1.07, -4.104, 2.127], [0.351, -1.044, 2.311], [-1.881, -0.984, 3.461], [-2.559, -0.22, 2.024], [-0.435, 0.905, 3.899], [-2.01, 1.573, 3.544], [-0.442, 2.893, 2.146], [0.151, 1.95, 0.027], [-1.193, -0.317, -0.197], [1.795, -0.429, 0.347], [0.854, -1.722, -0.395], [2.731, 1.244, -1.056], [2.937, 2.323, -3.267], [1.398, 1.694, -5.101], [-0.34, -0.025, -4.708], [-0.54, -1.099, -2.496]]}

Bonds of each atom but hydrogen, with their lengths:
O1: C2 1.204
C2: O1 1.204, O3 1.351, C4 1.506
O3: C2 1.351, H17 0.966
C4: C2 1.506, C5 1.535, C9 1.524, H18 1.094
C5: C4 1.535, C6 1.522, H19 1.090, H20 1.092
C6: C5 1.522, C7 1.501, H21 1.095, H22 1.091
C7: C6 1.501, C8 1.334, H23 1.083
C8: C7 1.334, C9 1.504, H24 1.084
C9: C4 1.524, C8 1.504, C10 1.538, H25 1.094
C10: C9 1.538, C11 1.504, H26 1.093, H27 1.092
C11: C10 1.504, C12 1.392, C16 1.397
C12: C11 1.392, C13 1.393, H28 1.083
C13: C12 1.393, C14 1.390, H29 1.080
C14: C13 1.390, C15 1.393, H30 1.080
C15: C14 1.393, C16 1.389, H31 1.081
C16: C11 1.397, C15 1.389, H32 1.082

Double bonds: O1=C2, C7=C8
Aromatic bonds: C11:C12, C11:C16, C12:C13, C13:C14, C14:C15, C15:C16

SMILES: O=C(O)[C@@H]1CCC=C[C@H]1Cc1ccccc1


{"atoms": ["C", "S", "C", "C", "C", "C", "C", "O", "H", "H", "H", "H", "H", "H", "H", "H", "H", "H"],
 "positions": [[-0.684, 0.64, -2.802], [0.119, -0.559, -1.725], [-1.069, -0.598, -0.367], [-1.505, 0.674, 0.294], [-0.661, -0.041, 0.965], [0.278, -0.287, 2.075], [1.669, -0.61, 1.529], [2.206, 0.448, 0.767], [-0.031, 0.798, -3.657], [-1.643, 0.263, -3.148], [-0.82, 1.586, -2.281], [-1.745, -1.445, -0.425], [-2.105, 1.556, 0.174], [-0.074, -1.138, 2.665], [0.324, 0.586, 2.724], [2.35, -0.776, 2.361], [1.622, -1.532, 0.942], [1.768, 0.435, -0.094]]}

Bonds of each atom but hydrogen, with their lengths:
C1: S2 1.801, H9 1.087, H10 1.087, H11 1.089
S2: C1 1.801, C3 1.805
C3: S2 1.805, C4 1.498, C5 1.500, H12 1.085
C4: C3 1.498, C5 1.294, H13 1.073
C5: C3 1.500, C4 1.294, C6 1.475
C6: C5 1.475, C7 1.529, H14 1.094, H15 1.089
C7: C6 1.529, O8 1.410, H16 1.088, H17 1.094
O8: C7 1.410, H18 0.966

Double bond: C4=C5

SMILES: CS[C@@H]1C=C1CCO


{"atoms": ["C", "C", "C", "O", "C", "S", "C", "O", "H", "H", "H", "H", "H", "H", "H", "H"],
 "positions": [[0.089, 0.834, -2.394], [-0.343, 1.566, -1.371], [0.271, 1.536, -0.026], [1.322, 0.586, 0.204], [0.109, 0.419, 0.914], [-0.878, -1.02, 0.477], [0.239, -2.176, 1.279], [-2.088, -0.924, 1.326], [0.932, 0.168, -2.279], [-0.392, 0.889, -3.358], [-1.18, 2.242, -1.483], [0.463, 2.503, 0.428], [0.131, 0.587, 1.988], [-0.177, -3.171, 1.14], [0.284, -1.933, 2.34], [1.22, -2.104, 0.813]]}

Bonds of each atom but hydrogen, with their lengths:
C1: C2 1.330, H9 1.080, H10 1.079
C2: C1 1.330, C3 1.479, H11 1.082
C3: C2 1.479, O4 1.435, C5 1.469, H12 1.085
O4: C3 1.435, C5 1.415
C5: C3 1.469, O4 1.415, S6 1.799, H13 1.087
S6: C5 1.799, C7 1.796, O8 1.481
C7: S6 1.796, H14 1.087, H15 1.089, H16 1.088
O8: S6 1.481

Double bonds: C1=C2, S6=O8

SMILES: C=C[C@@H]1O[C@@H]1[S@@](C)=O


{"atoms": ["N", "C", "C", "C", "C", "F", "F", "C", "H", "H", "H", "H", "H", "H", "H"],
 "positions": [[0.682, 1.305, 1.95], [0.547, 1.103, 0.527], [-0.847, 0.765, 0.049], [-0.462, -0.368, -0.551], [-1.185, -1.366, -1.37], [-0.638, -1.439, -2.614], [-1.062, -2.606, -0.819], [0.99, -0.255, -0.143], [1.649, 1.458, 2.205], [0.358, 0.492, 2.457], [0.975, 1.965, 0.013], [-1.794, 1.277, 0.152], [-2.247, -1.147, -1.477], [1.711, -0.182, -0.956], [1.321, -1.0, 0.579]]}

Bonds of each atom but hydrogen, with their lengths:
N1: C2 1.444, H9 1.012, H10 1.011
C2: N1 1.444, C3 1.512, C8 1.578, H11 1.091
C3: C2 1.512, C4 1.339, H12 1.081
C4: C3 1.339, C5 1.480, C8 1.512
C5: C4 1.480, F6 1.361, F7 1.362, H13 1.090
F6: C5 1.361
F7: C5 1.362
C8: C2 1.578, C4 1.512, H14 1.089, H15 1.089

Double bond: C3=C4

SMILES: N[C@@H]1C=C(C(F)F)C1